Calculated enthalpies of homolysis of CC(=O)Nn1cccc1 (gas phase, 298.15 K, ±2 kJ/mol):

bond: radicals formed | enthalpy of homolysis (kJ/mol)
- C-H: CC(=O)Nn1[c]ccc1 + [H] | 506.0
- C-H: CC(=O)Nn1c[c]cc1 + [H] | 498.8
- C-H: [CH2]C(=O)Nn1cccc1 + [H] | 410.4
- C-C: [CH3] + O=[C]Nn1cccc1 | 379.1
- N-H: CC(=O)[N]n1cccc1 + [H] | 370.7
- C-N: C[C]=O + [NH]n1cccc1 | 319.7
- N-N: CC([NH])=O + C1=C[N]C=C1 | 274.6